# Computed geometry (gas phase, Å, at the energy minimum)

## CC(C)(C)[C@H](COC(F)F)c1cnsn1, C9H14F2N2OS

Rotational constants (GHz): 0.603, 0.410, 0.287

29
CC(C)(C)[C@H](COC(F)F)c1cnsn1
C 0.255 -1.690 -1.792
C -0.320 -1.270 -0.440
C -1.825 -1.043 -0.584
C -0.067 -2.401 0.558
C 0.410 0.012 0.051
C -0.241 0.630 1.276
O 0.687 1.611 1.772
C 0.274 2.294 2.856
F 0.037 1.467 3.908
F -0.896 2.940 2.632
C 0.555 1.057 -1.019
C 1.755 1.362 -1.716
N 1.632 2.312 -2.625
S 0.079 2.789 -2.586
N -0.468 1.799 -1.417
H -0.164 -2.652 -2.089
H 0.019 -0.967 -2.572
H 1.341 -1.798 -1.743
H -2.037 -0.198 -1.237
H -2.289 -1.934 -1.010
H -2.296 -0.856 0.382
H -0.554 -3.313 0.213
H -0.461 -2.174 1.548
H 1.000 -2.605 0.654
H 1.422 -0.289 0.338
H -0.423 -0.112 2.050
H -1.174 1.122 1.009
H 1.035 3.015 3.134
H 2.713 0.891 -1.550

## CC(C)(C)[C@H](Cc1cnsn1)[C@@H]1CCOCO1, C12H20N2O2S

Rotational constants (GHz): 0.528, 0.324, 0.232

37
CC(C)(C)[C@H](Cc1cnsn1)[C@@H]1CCOCO1
C -2.493 -0.847 -0.923
C -1.541 -1.169 0.230
C -1.450 -2.693 0.344
C -2.144 -0.611 1.522
C -0.113 -0.624 -0.066
C 0.794 -0.683 1.173
C 2.237 -0.960 0.877
C 3.345 -0.393 1.567
N 4.524 -0.812 1.146
S 4.235 -1.868 -0.057
N 2.609 -1.812 -0.066
C -0.083 0.757 -0.714
C 1.300 1.245 -1.130
C 1.165 2.645 -1.704
O 0.519 3.495 -0.766
C -0.733 2.976 -0.428
O -0.653 1.715 0.179
H -2.711 0.219 -0.978
H -3.437 -1.371 -0.773
H -2.081 -1.170 -1.881
H -2.428 -3.110 0.589
H -1.119 -3.133 -0.598
H -0.753 -3.008 1.122
H -1.560 -0.892 2.399
H -2.214 0.473 1.490
H -3.147 -1.021 1.656
H 0.313 -1.299 -0.815
H 0.715 0.248 1.736
H 0.449 -1.475 1.839
H 3.281 0.330 2.367
H -0.704 0.729 -1.619
H 1.737 0.568 -1.867
H 1.961 1.286 -0.265
H 0.581 2.620 -2.633
H 2.132 3.095 -1.914
H -1.179 3.652 0.294
H -1.354 2.899 -1.333